## Conformers, calculated (gas phase, atoms numbered as in the SMILES, hydrogens last, from a machine-learned potential, ±0.4 kJ/mol)

### C(=N/c1cncnn1)/c1nc(OCc2nnno2)no1

conformer	shape	relative energy (kJ/mol)
1	C1-N2-C3-C4 -121°; N2-C1-C9-N10 13°; N10-C11-O12-C13 -14°; C11-O12-C13-C14 71°; O12-C13-C14-N15 -155°	0.00
2	C1-N2-C3-C4 126°; N2-C1-C9-N10 -20°; N10-C11-O12-C13 1°; C11-O12-C13-C14 74°; O12-C13-C14-N15 -163°	1.23
3	C1-N2-C3-C4 120°; N2-C1-C9-N10 -15°; N10-C11-O12-C13 12°; C11-O12-C13-C14 71°; O12-C13-C14-N15 2°	2.02
4	C1-N2-C3-C4 123°; N2-C1-C9-N10 -24°; N10-C11-O12-C13 179°; C11-O12-C13-C14 179°; O12-C13-C14-N15 125°	5.46
5	C1-N2-C3-C4 127°; N2-C1-C9-N10 162°; N10-C11-O12-C13 -180°; C11-O12-C13-C14 -179°; O12-C13-C14-N15 123°	5.88

### C(=N/c1cnnc2c1CCCC2)/n1cccc1/N=N/c1ncno1

conformer	shape	relative energy (kJ/mol)
1	C1-N2-C3-C4 108°; N2-C1-N13-C14 -14°; C16-C17-N18-N19 2°; N18-N19-C20-N21 6°	0.00
2	C1-N2-C3-C4 88°; N2-C1-N13-C14 3°; C16-C17-N18-N19 -1°; N18-N19-C20-N21 180°	0.59
3	C1-N2-C3-C4 79°; N2-C1-N13-C14 10°; C16-C17-N18-N19 -1°; N18-N19-C20-N21 -2°	1.23
4	C1-N2-C3-C4 98°; N2-C1-N13-C14 -6°; C16-C17-N18-N19 1°; N18-N19-C20-N21 -179°	1.60
5	C1-N2-C3-C4 -78°; N2-C1-N13-C14 -10°; C16-C17-N18-N19 2°; N18-N19-C20-N21 -177°	2.55

### C(=N\c1cnnc2cccnc12)/c1cccc2ccccc12

conformer	shape	relative energy (kJ/mol)
1	C1-N2-C3-C4 -134°; N2-C1-C13-C14 -177°	0.00
2	C1-N2-C3-C4 137°; N2-C1-C13-C14 19°	1.08
3	C1-N2-C3-C4 136°; N2-C1-C13-C14 4°	1.63

### C(=N/c1cnncn1)/c1ccc2c(n1)CCCN2

conformer	shape	relative energy (kJ/mol)
1	C1-N2-C3-C4 -91°; N2-C1-C9-C10 -178°	0.00
2	C1-N2-C3-C4 -97°; N2-C1-C9-C10 -173°	0.13
3	C1-N2-C3-C4 -102°; N2-C1-C9-C10 -169°	0.21
4	C1-N2-C3-C4 79°; N2-C1-C9-C10 19°	6.64